Effects of one substituent, calculated (gas phase, 298.15 K, machine-learned potential, ±0.03 eV)

Bond dissociation enthalpy:

| substituent | molecule | product | bond dissociation enthalpy (eV) |
| --- | --- | --- | --- |
| isopropyl | CC(C)N1CCC(C(=O)O)CC1 | CC(C)N1C[CH]C(C(=O)O)CC1 + [H] | 4.350 |
| methoxy | CON1CCC(C(=O)O)CC1 | CON1C[CH]C(C(=O)O)CC1 + [H] | 4.351 |
| acetamido | CC(=O)NN1CCC(C(=O)O)CC1 | CC(=O)NN1C[CH]C(C(=O)O)CC1 + [H] | 4.381 |
| acetyl | CC(=O)N1CCC(C(=O)O)CC1 | CC(=O)N1C[CH]C(C(=O)O)CC1 + [H] | 4.383 |
| mercapto | O=C(O)C1CCN(S)CC1 | O=C(O)C1[CH]CN(S)CC1 + [H] | 4.383 |
| ethyl | CCN1CCC(C(=O)O)CC1 | CCN1C[CH]C(C(=O)O)CC1 + [H] | 4.385 |
| methylthio | CSN1CCC(C(=O)O)CC1 | CSN1C[CH]C(C(=O)O)CC1 + [H] | 4.388 |
| acetoxy | CC(=O)ON1CCC(C(=O)O)CC1 | CC(=O)ON1C[CH]C(C(=O)O)CC1 + [H] | 4.388 |
| hydroxymethyl | O=C(O)C1CCN(CO)CC1 | O=C(O)C1[CH]CN(CO)CC1 + [H] | 4.388 |
| cyano | N#CN1CCC(C(=O)O)CC1 | N#CN1C[CH]C(C(=O)O)CC1 + [H] | 4.395 |
| vinyl | C=CN1CCC(C(=O)O)CC1 | C=CN1C[CH]C(C(=O)O)CC1 + [H] | 4.396 |
| methylsulfonyl | CS(=O)(=O)N1CCC(C(=O)O)CC1 | CS(=O)(=O)N1C[CH]C(C(=O)O)CC1 + [H] | 4.403 |

| substituent | molecule | product | bond dissociation enthalpy (eV) |
| --- | --- | --- | --- |
| acetamido | CC(=O)Nc1ccc2ccc(C(C)=O)cc2n1 | CC(=O)Nc1ccc2ccc(C(C)=O)[c]c2n1 + [H] | 4.937 |
| carbamoyl | CC(=O)c1ccc2ccc(C(N)=O)nc2c1 | CC(=O)c1[c]c2nc(C(N)=O)ccc2cc1 + [H] | 4.940 |
| hydroxymethyl | CC(=O)c1ccc2ccc(CO)nc2c1 | CC(=O)c1[c]c2nc(CO)ccc2cc1 + [H] | 4.944 |
| vinyl | C=Cc1ccc2ccc(C(C)=O)cc2n1 | C=Cc1ccc2ccc(C(C)=O)[c]c2n1 + [H] | 4.945 |
| mercapto | CC(=O)c1ccc2ccc(S)nc2c1 | CC(=O)c1[c]c2nc(S)ccc2cc1 + [H] | 4.947 |
| H | CC(=O)c1ccc2cccnc2c1 | CC(=O)c1[c]c2ncccc2cc1 + [H] | 4.947 |
| carboxy | CC(=O)c1ccc2ccc(C(=O)O)nc2c1 | CC(=O)c1[c]c2nc(C(=O)O)ccc2cc1 + [H] | 4.949 |
| formyl | CC(=O)c1ccc2ccc(C=O)nc2c1 | CC(=O)c1[c]c2nc(C=O)ccc2cc1 + [H] | 4.953 |
| fluoro | CC(=O)c1ccc2ccc(F)nc2c1 | CC(=O)c1[c]c2nc(F)ccc2cc1 + [H] | 4.957 |
| trifluoromethyl | CC(=O)c1ccc2ccc(C(F)(F)F)nc2c1 | CC(=O)c1[c]c2nc(C(F)(F)F)ccc2cc1 + [H] | 4.963 |
| cyano | CC(=O)c1ccc2ccc(C#N)nc2c1 | CC(=O)c1[c]c2nc(C#N)ccc2cc1 + [H] | 4.967 |
| nitro | CC(=O)c1ccc2ccc([N+](=O)[O-])nc2c1 | CC(=O)c1[c]c2nc([N+](=O)[O-])ccc2cc1 + [H] | 4.973 |

Deprotonation enthalpy:

| substituent | molecule | product | deprotonation enthalpy (eV) |
| --- | --- | --- | --- |
| methylsulfonyl | COc1c[nH]c2cc(S(C)(=O)=O)ccc12 | COc1c[n-]c2cc(S(C)(=O)=O)ccc12 | 14.620 |
| cyano | COc1c[nH]c2cc(C#N)ccc12 | COc1c[n-]c2cc(C#N)ccc12 | 14.621 |
| acetyl | COc1c[nH]c2cc(C(C)=O)ccc12 | COc1c[n-]c2cc(C(C)=O)ccc12 | 14.804 |
| chloro | COc1c[nH]c2cc(Cl)ccc12 | COc1c[n-]c2cc(Cl)ccc12 | 14.938 |
| mercapto | COc1c[nH]c2cc(S)ccc12 | COc1c[n-]c2cc(S)ccc12 | 14.962 |
| methylthio | COc1c[nH]c2cc(SC)ccc12 | COc1c[n-]c2cc(SC)ccc12 | 14.981 |
| vinyl | C=Cc1ccc2c(OC)c[nH]c2c1 | C=Cc1ccc2c(OC)c[n-]c2c1 | 15.013 |
| phenyl | COc1c[nH]c2cc(-c3ccccc3)ccc12 | COc1c[n-]c2cc(-c3ccccc3)ccc12 | 15.015 |
| aminomethyl | COc1c[nH]c2cc(CN)ccc12 | COc1c[n-]c2cc(CN)ccc12 | 15.082 |
| isopropyl | COc1c[nH]c2cc(C(C)C)ccc12 | COc1c[n-]c2cc(C(C)C)ccc12 | 15.190 |
| H | COc1c[nH]c2ccccc12 | COc1c[n-]c2ccccc12 | 15.191 |
| amino | COc1c[nH]c2cc(N)ccc12 | COc1c[n-]c2cc(N)ccc12 | 15.288 |